Calculated vibrations (isolated molecules, harmonic)

**CC(C)[C@@H]1CCCO[C@H]1[Si](C)(C)C, C11H24OSi**

Frequencies (harmonic, cm-1): 41, 79, 83, 111, 125, 146, 160, 164, 169, 184, 201, 217, 230, 231, 252, 263, 278, 331, 339, 364, 427, 449, 455, 521, 590, 628, 680, 693, 702, 722, 767, 786, 816, 860, 863, 865, 876, 895, 923, 933, 944, 971, 989, 1017, 1051, 1066, 1106, 1131, 1138, 1186, 1209, 1217, 1247, 1258, 1285, 1287, 1294, 1304, 1324, 1333, 1356, 1368, 1380, 1390, 1400, 1404, 1411, 1424, 1456, 1459, 1462, 1468, 1471, 1477, 1483, 1493, 1494, 1504, 1506, 1515, 1518, 2932, 2971, 2998, 3024, 3026, 3026, 3030, 3030, 3032, 3034, 3037, 3078, 3086, 3097, 3101, 3104, 3106, 3108, 3108, 3109, 3113, 3119, 3121, 3130
Zero-point energy: 208.3 kcal/mol
Entropy at 298.15 K (vibrations below 60 cm^-1 counted as 60): 540.1 J/(mol K)
Rotational constants (GHz): 0.791, 0.605, 0.424

**CC(C)[C@@H]1CCCS[C@@H](S[C@@H]2S[C@H]2O)NC1, C11H21NOS3**

Frequencies (harmonic, cm-1): 22, 30, 49, 58, 68, 94, 122, 149, 179, 204, 206, 227, 252, 255, 275, 282, 286, 302, 346, 357, 380, 406, 434, 458, 460, 470, 486, 580, 619, 626, 681, 694, 731, 751, 802, 814, 828, 856, 895, 931, 953, 963, 976, 996, 1001, 1038, 1039, 1063, 1064, 1093, 1107, 1141, 1155, 1165, 1188, 1195, 1207, 1209, 1225, 1231, 1258, 1287, 1308, 1326, 1328, 1330, 1351, 1376, 1377, 1390, 1401, 1408, 1416, 1426, 1428, 1470, 1485, 1486, 1490, 1494, 1501, 1511, 1515, 1518, 2977, 3015, 3018, 3030, 3033, 3033, 3046, 3062, 3067, 3070, 3081, 3088, 3104, 3105, 3109, 3112, 3114, 3157, 3192, 3546, 3808
Zero-point energy: 197.7 kcal/mol
Entropy at 298.15 K (vibrations below 60 cm^-1 counted as 60): 583.5 J/(mol K)
Rotational constants (GHz): 0.593, 0.197, 0.163